**Tautomers, computed (gas phase, 298.15 K, ±1.5 kJ/mol)**

tautomer A,tautomer B,ΔH (A to B) (kJ/mol),ΔG (A to B) (kJ/mol),B at equilibrium (%)
N#Cc1cnc(O)cn1,N#Cc1c[nH]c(=O)cn1,6.5,5.8,9
NCC(=O)Cl,N=CC(O)Cl,52.8,55.8,<1
N#Cc1csc(O)n1,N#Cc1csc(=O)[nH]1,-25.8,-26.9,>99
OCc1cc(O)no1,O=c1cc(CO)o[nH]1,15.5,16.7,<1
CC(=O)C(C)=C=O,C=C(O)C(C)=C=O,65.1,69.5,<1
CCCC(=O)OC(C)C,CCC=C(O)OC(C)C,118.3,116.2,<1
CCCOCC=O,CCCOC=CO,19.7,23.2,<1
COc1ccc(N)[nH]1,COC1=CCC(N)=N1,-4.5,0.2,48
COc1ccc(N)[nH]1,COC1=NC(=N)CC1,-41.3,-38.5,>99
COc1ccc(N)[nH]1,COC1=NC(N)=CC1,-11.3,-7.2,95
COc1ccc(N)[nH]1,COC1=CCC(=N)N1,8.1,11.6,<1
CCc1c[nH]c(C)n1,C=C1NC=C(CC)N1,113.5,116.4,<1
CCc1c[nH]c(C)n1,CCc1cnc(C)[nH]1,3.8,3.9,17
O=C(Br)CC1CO1,OC(Br)=CC1CO1,63.3,67.3,<1
CC(=S)C1CO1,C=C(S)C1CO1,13.7,13.1,<1
CC(=S)C1CO1,CC(S)=C1CO1,41.4,38.6,<1
CC(=O)OCOCO,C=C(O)OCOCO,113.3,112.0,<1